Bond strengths (computed, gas phase, 298.15 K, from a machine-learned potential, ±2 kJ/mol)

C=Cc1ccsc1

bond: radicals formed | bond dissociation enthalpy (kJ/mol)
C-H: C=[C]c1ccsc1 + [H] (hydrogen atom) | 437.4
C-H: [CH]=Cc1ccsc1 + [H] (hydrogen atom) | 465.6
C-H: C=Cc1[c]csc1 + [H] (hydrogen atom) | 481.6
C-H: C=Cc1c[c]sc1 + [H] (hydrogen atom) | 492.0
C-H: C=Cc1[c]scc1 + [H] (hydrogen atom) | 494.0
C-C: [CH]=C (vinyl radical) + [c]1ccsc1 | 498.3

CC(C)(C)C1CCC(=O)C(Cc2ccccc2)C1

C-C: CC(C)(C)C1C[CH]C(=O)CC1 + [CH2]c1ccccc1 (benzyl radical) | 291.0
C-C: C[C](C)C (tert-butyl radical) + O=C1CC[CH]CC1Cc1ccccc1 | 350.6
C-C: [CH3] (methyl radical) + C[C](C)C1CCC(=O)C(Cc2ccccc2)C1 | 359.0
C-H: CC(C)(C)C1CCC(=O)[C](Cc2ccccc2)C1 + [H] (hydrogen atom) | 364.7
C-H: CC(C)(C)C1CCC(=O)C([CH]c2ccccc2)C1 + [H] (hydrogen atom) | 372.3
C-H: CC(C)(C)C1C[CH]C(=O)C(Cc2ccccc2)C1 + [H] (hydrogen atom) | 380.8
C-H: CC(C)(C)[C]1CCC(=O)C(Cc2ccccc2)C1 + [H] (hydrogen atom) | 408.1
C-H: CC(C)(C)C1[CH]CC(=O)C(Cc2ccccc2)C1 + [H] (hydrogen atom) | 410.2
C-H: CC(C)(C)C1[CH]C(Cc2ccccc2)C(=O)CC1 + [H] (hydrogen atom) | 410.8
C-H: [CH2]C(C)(C)C1CCC(=O)C(Cc2ccccc2)C1 + [H] (hydrogen atom) | 426.0
C-C: [CH2]C1CC(C(C)(C)C)CCC1=O + [c]1ccccc1 (phenyl radical) | 437.5
C-H: CC(C)(C)C1CCC(=O)C(Cc2[c]cccc2)C1 + [H] (hydrogen atom) | 469.8
C-H: CC(C)(C)C1CCC(=O)C(Cc2c[c]ccc2)C1 + [H] (hydrogen atom) | 470.5
C-H: CC(C)(C)C1CCC(=O)C(Cc2cc[c]cc2)C1 + [H] (hydrogen atom) | 472.4

CN(C)C1CCC(Cc2ccccc2)CC1

C-N: [CH3] (methyl radical) + C[N]C1CCC(Cc2ccccc2)CC1 | 319.2
C-N: C[N]C + [CH]1CCC(Cc2ccccc2)CC1 | 324.1
C-C: CN(C)C1CC[CH]CC1 + [CH2]c1ccccc1 (benzyl radical) | 324.4
C-H: CN(C)C1CCC([CH]c2ccccc2)CC1 + [H] (hydrogen atom) | 369.9
C-H: CN(C)[C]1CCC(Cc2ccccc2)CC1 + [H] (hydrogen atom) | 384.5
C-H: [CH2]N(C)C1CCC(Cc2ccccc2)CC1 + [H] (hydrogen atom) | 386.3
C-H: CN(C)C1CC[C](Cc2ccccc2)CC1 + [H] (hydrogen atom) | 406.8
C-H: CN(C)C1[CH]CC(Cc2ccccc2)CC1 + [H] (hydrogen atom) | 412.2
C-H: CN(C)C1C[CH]C(Cc2ccccc2)CC1 + [H] (hydrogen atom) | 414.4
C-C: [CH2]C1CCC(N(C)C)CC1 + [c]1ccccc1 (phenyl radical) | 432.9
C-H: CN(C)C1CCC(Cc2[c]cccc2)CC1 + [H] (hydrogen atom) | 470.1
C-H: CN(C)C1CCC(Cc2c[c]ccc2)CC1 + [H] (hydrogen atom) | 470.2
C-H: CN(C)C1CCC(Cc2cc[c]cc2)CC1 + [H] (hydrogen atom) | 472.0

O=C1CC([N+](=O)[O-])CCN1O

C-N: O=C1C[CH]CCN1O + O=[N+][O-] | 252.1
N-O: O=C1CC([N+](=O)[O-])CC[N]1 + [OH] (hydroxyl radical) | 303.7
O-H: [O]N1CCC([N+](=O)[O-])CC1=O + [H] (hydrogen atom) | 352.9
C-H: O=C1CC([N+](=O)[O-])C[CH]N1O + [H] (hydrogen atom) | 385.2
C-H: O=C1C[C]([N+](=O)[O-])CCN1O + [H] (hydrogen atom) | 396.4
C-H: O=C1[CH]C([N+](=O)[O-])CCN1O + [H] (hydrogen atom) | 401.2
C-H: O=C1CC([N+](=O)[O-])[CH]CN1O + [H] (hydrogen atom) | 421.9